## Electron affinities of radicals (computed, isolated molecules, 298.15 K, machine-learned potential, ±0.5 kcal/mol)

radical: anion | electron affinity (kcal/mol)
[O]NCCn1cnnc1: [O-]NCCn1cnnc1 | 30.7
O[N]CCn1cnnc1: O[N-]CCn1cnnc1 | 26.4
CC(C)(C)OCCC1=CN=C[N]1: CC(C)(C)OCCc1cnc[n-]1 | 58.6
[C]#Cc1cscc1C#C: [C-]#Cc1cscc1C#C | 74.6
CO[C]1C(=O)NC(=O)C1CCO: CO[C-]1C(=O)NC(=O)C1CCO | 45.5
COC1C(=O)[N]C(=O)C1CCO: COC1C(=O)[N-]C(=O)C1CCO | 93.9
COC1[C](CCO)C(=O)NC1=O: COC1C(=O)NC(=O)[C-]1CCO | 60.0
[C]#CC1COC(ON=O)C1: [C-]#CC1COC(ON=O)C1 | 76.8
NC[C](N)C(=O)NCC(=O)O: NC[C-](N)C(=O)NCC(=O)O | 43.6
NCC(N)C(=O)[N]CC(=O)O: NCC(N)C(=O)[N-]CC(=O)O | 88.1
NCC(N)C(=O)N[CH]C(=O)O: NCC(N)C(=O)N[CH-]C(=O)O | 38.8
NCC(N)C(=O)NCC([O])=O: NCC(N)C(=O)NCC(=O)[O-] | 90.3
[NH]Cc1cc(C(F)(F)F)no1: [NH-]Cc1cc(C(F)(F)F)no1 | 36.8
[O]Cc1cccc(OCBr)c1: [O-]Cc1cccc(OCBr)c1 | 54.1